# Conformers (computed, isolated molecules, atoms numbered as in the SMILES, hydrogens last, ±0.4 kJ/mol)

## O=C(O[C@@H]1Sc2[nH]nnc2[C@@H]2CCCCC[C@@H]12)c1ccccc1

{"conformer": "1", "shape": "O1-C2-O3-C4 0°; C2-O3-C4-S5 -110°; O1-C2-C18-C19 -2°", "delta_e_kj_per_mol": 0.00}
{"conformer": "2", "shape": "O1-C2-O3-C4 -1°; C2-O3-C4-S5 -104°; O1-C2-C18-C19 178°", "delta_e_kj_per_mol": 0.87}
{"conformer": "3", "shape": "O1-C2-O3-C4 -1°; C2-O3-C4-S5 -100°; O1-C2-C18-C19 0°", "delta_e_kj_per_mol": 1.89}
{"conformer": "4", "shape": "O1-C2-O3-C4 2°; C2-O3-C4-S5 -152°; O1-C2-C18-C19 -174°", "delta_e_kj_per_mol": 3.36}
{"conformer": "5", "shape": "O1-C2-O3-C4 -1°; C2-O3-C4-S5 -121°; O1-C2-C18-C19 -2°", "delta_e_kj_per_mol": 3.76}

## O=C(O[C@@H]1Sc2[nH]nnc2[C@@H]2CCCCC[C@H]12)c1ccccc1

{"conformer": "1", "shape": "O1-C2-O3-C4 1°; C2-O3-C4-S5 -152°; O1-C2-C18-C19 0°", "delta_e_kj_per_mol": 0.00}
{"conformer": "2", "shape": "O1-C2-O3-C4 -1°; C2-O3-C4-S5 -76°; O1-C2-C18-C19 179°", "delta_e_kj_per_mol": 1.59}
{"conformer": "3", "shape": "O1-C2-O3-C4 0°; C2-O3-C4-S5 -152°; O1-C2-C18-C19 179°", "delta_e_kj_per_mol": 3.18}
{"conformer": "4", "shape": "O1-C2-O3-C4 1°; C2-O3-C4-S5 -89°; O1-C2-C18-C19 -1°", "delta_e_kj_per_mol": 4.03}